Geometry and vibrations of COC(=O)CNC(=O)[C@@H](N)[N+](=O)[O-], C5H9N3O5, calculated (gas phase, Å, at the energy minimum):

22
COC(=O)CNC(=O)[C@@H](N)[N+](=O)[O-] C5H9N3O5
O 0.612 4.647 0.664
O 1.970 3.581 -0.657
H -2.084 -4.630 -1.518
N 2.019 1.536 1.208
O -1.583 -2.739 -1.037
N -0.143 0.292 0.190
C -0.730 -1.960 -0.374
C 0.868 2.335 0.983
H -1.374 -4.457 0.112
O 0.201 -2.362 0.277
C -0.187 1.632 0.116
H 0.583 -0.169 0.717
H -0.328 -4.370 -1.317
H -1.070 -0.253 -1.607
H 0.408 2.638 1.920
H 2.619 1.933 1.916
O -0.998 2.259 -0.536
N 1.174 3.645 0.266
H -2.106 -0.342 -0.201
C -1.084 -0.506 -0.547
H 2.552 1.437 0.352
C -1.317 -4.145 -0.928

Frequencies (harmonic, cm-1): 18, 48, 50, 68, 82, 136, 148, 170, 182, 226, 261, 303, 313, 346, 401, 477, 520, 564, 593, 632, 677, 696, 743, 842, 862, 898, 928, 996, 1025, 1029, 1141, 1170, 1186, 1219, 1232, 1248, 1254, 1271, 1292, 1395, 1404, 1428, 1485, 1498, 1498, 1508, 1556, 1629, 1677, 1764, 1800, 3060, 3071, 3095, 3133, 3156, 3190, 3518, 3597, 3611
Zero-point energy: 4.545 eV
Entropy at 298.15 K (vibrations below 60 cm^-1 counted as 60): 495.8 J/(mol K)
Rotational constants (GHz): 2.370, 0.311, 0.291